Conformers of CC[C@@H]1C[C@@H](P(C)C)[C@](C=O)([C@@](N)(OC(F)(F)F)[C@@H](N)O)S1 (calculated, isolated molecules, atoms numbered as in the SMILES, hydrogens last, ±0.1 kcal/mol):

conformer: shape | relative energy (kcal/mol)
- 1: C1-C2-C3-C4 -178°; C4-C5-P6-C7 17°; C5-C9-C10-O11 9°; C5-C9-C12-N13 -170°; C9-C12-N13-H39 -174° | 0.00
- 2: C1-C2-C3-C4 180°; C4-C5-P6-C7 14°; C5-C9-C10-O11 -8°; C5-C9-C12-N13 74°; C9-C12-N13-H39 26°; hydrogen bond N13-H···O21 2.16 Å | 6.44
- 3: C1-C2-C3-C4 54°; C4-C5-P6-C7 -38°; C5-C9-C10-O11 86°; C5-C9-C12-N13 -47°; C9-C12-N13-H39 -30°; hydrogen bond N13-H···N20 2.25 Å | 7.90
- 4: C1-C2-C3-C4 -73°; C4-C5-P6-C7 23°; C5-C9-C10-O11 95°; C5-C9-C12-N13 -54°; C9-C12-N13-H39 -162° | 9.90